# Vibrations of N[C@@]12C[C@H](CBr)[C@@H]([C@@H](O)c3ccccc3)CO[C@H]1CCS2, C16H22BrNO2S (computed, gas phase, harmonic)

Vibrational wavenumbers, cm⁻¹: 25, 34, 47, 64, 74, 81, 119, 129, 168, 179, 196, 210, 232, 251, 289, 300, 314, 334, 356, 366, 398, 410, 416, 436, 444, 471, 512, 541, 567, 596, 626, 644, 662, 674, 699, 712, 742, 771, 775, 810, 830, 850, 850, 862, 864, 927, 934, 948, 970, 991, 995, 1000, 1007, 1017, 1018, 1024, 1048, 1057, 1069, 1086, 1092, 1117, 1134, 1148, 1167, 1173, 1176, 1185, 1192, 1210, 1216, 1239, 1262, 1263, 1281, 1290, 1302, 1314, 1322, 1327, 1345, 1347, 1360, 1372, 1383, 1392, 1394, 1408, 1415, 1433, 1478, 1485, 1486, 1490, 1499, 1503, 1516, 1531, 1633, 1653, 1662, 2944, 2973, 2987, 3001, 3036, 3061, 3062, 3077, 3081, 3085, 3099, 3115, 3135, 3151, 3154, 3180, 3190, 3203, 3214, 3491, 3542, 3574
Zero-point energy: 954 kJ/mol
Entropy at 298.15 K (vibrations below 60 cm^-1 counted as 60): 605.8 J/(mol K)
Rotational constants (GHz): 0.257, 0.167, 0.109